# Geometry (calculated, isolated molecules, Å, at the energy minimum)

## CC(C)C=C=CC1CCC1, C10H16

Rotational constants (GHz): 2.291, 0.677, 0.641

26
C10H16
H 1.393 -0.013 -0.639
H 0.006 -1.532 -2.893
H -0.464 1.477 0.961
C -0.820 -1.247 0.213
C -1.204 1.166 1.700
H 0.922 -0.721 3.686
H -1.489 -0.359 3.169
H 2.156 -1.223 -1.689
C 0.578 0.172 3.164
C -0.028 -0.790 -2.091
H -0.533 1.330 -1.994
H 1.355 0.471 2.459
C -0.734 -0.085 2.425
H -0.645 0.735 -3.666
H -2.045 -1.436 -1.438
C 1.404 -0.439 -1.643
H 0.457 0.969 3.897
H -1.343 1.984 2.406
C -1.050 -1.195 -1.076
C -0.576 -1.267 1.499
C -0.122 0.628 -2.718
H 1.824 0.296 -3.662
H -0.224 -2.191 1.947
C 1.422 0.667 -2.721
H 1.905 1.609 -2.474
H -2.144 0.995 1.178

## Cc1ccc([C@@H](C=O)CC(N)=O)cc1, C11H13NO2

Rotational constants (GHz): 1.682, 0.330, 0.303

27
C11H13NO2
O -0.586 0.634 -3.078
H 2.930 1.379 0.880
H 2.683 0.814 4.049
H -1.478 1.764 -1.678
C -1.654 -2.267 -2.287
H -2.185 -2.500 -4.219
C 1.398 1.183 2.368
H 3.085 2.268 3.142
H -0.442 -2.290 -0.563
H -0.801 -1.506 -3.971
N -1.425 -2.215 -3.626
C 1.117 0.623 0.028
C -0.720 0.345 1.542
C 1.906 1.085 1.074
H -0.344 0.879 3.581
C -1.052 0.790 -1.973
H 1.534 0.562 -0.970
C -0.207 0.244 0.251
O -2.634 -2.802 -1.802
H -2.089 -0.353 -0.532
H -1.746 0.057 1.732
C 0.073 0.807 2.585
H 1.681 2.250 4.212
C -0.593 -1.627 -1.412
C -1.060 -0.266 -0.891
C 2.259 1.658 3.504
H 0.351 -1.514 -1.944

## CP(C)N(c1ccnnc1)S(=O)(=O)c1cccnn1, C10H12N5O2PS

Rotational constants (GHz): 0.533, 0.251, 0.237

31
C10H12N5O2PS
S 0.705 -0.941 1.426
H -0.995 -2.217 -2.475
C 1.158 -0.619 -1.150
N 2.492 -1.437 -2.971
N 0.206 -0.929 -0.131
N 2.913 -0.200 -3.233
H -1.261 1.821 4.962
H -1.477 1.359 -1.042
H -0.382 -0.383 4.041
N -0.027 1.602 1.344
H -1.285 3.775 3.390
C 1.652 -1.640 -1.961
C 0.009 0.543 2.136
H -2.673 -2.415 -1.943
H -2.752 0.462 -1.877
H 1.272 1.496 -0.806
C 2.488 0.805 -2.469
H -1.079 0.347 -2.452
P -1.524 -0.975 -0.418
H 2.882 1.775 -2.736
O 2.122 -0.807 1.420
C -0.901 1.721 3.949
C -0.917 2.809 3.076
N -0.501 2.756 1.814
C -1.707 0.433 -1.566
H -1.388 -3.290 -1.105
O 0.068 -2.013 2.116
C -0.422 0.526 3.462
C 1.599 0.660 -1.407
C -1.638 -2.356 -1.606
H 1.364 -2.668 -1.787

## CSc1cccc(C2CC2)n1, C9H11NS

Rotational constants (GHz): 1.367, 0.792, 0.524

22
C9H11NS
H 2.870 -0.057 -0.524
H 2.765 2.196 0.533
C 1.089 -1.955 0.003
H -2.407 1.635 -0.650
H 0.537 1.669 -1.555
H 2.312 1.920 -1.934
C 1.831 1.751 0.228
C 0.044 -2.829 0.290
C -2.747 1.450 0.364
H 0.224 -3.893 0.364
C 0.818 -0.596 -0.087
H -2.068 -2.967 0.703
N -0.417 -0.097 0.096
H -2.015 1.832 1.069
S -3.023 -0.304 0.629
H 2.096 -2.318 -0.149
H 0.981 1.940 0.865
C -1.403 -0.940 0.372
H -3.710 1.928 0.529
C 1.563 1.587 -1.232
C -1.228 -2.326 0.479
C 1.890 0.376 -0.392

## CO/C(CBr)=N/CP(C)C, C6H13BrNOP

Rotational constants (GHz): 1.005, 0.450, 0.332

23
C6H13BrNOP
C 0.412 -1.229 2.981
H -0.528 -0.838 3.373
C -1.096 1.103 -3.067
O 0.270 1.188 -2.665
H -1.695 1.831 -2.525
C 1.955 1.152 -1.047
H -1.025 0.677 1.428
H 2.554 1.016 -1.939
H 0.557 -2.240 3.359
N -0.440 0.687 -0.556
H -1.423 -2.029 -0.215
C -1.171 -2.111 0.840
P 0.426 -1.261 1.145
Br 2.293 2.971 -0.432
H 0.658 1.159 1.213
H 2.280 0.490 -0.254
H 1.234 -0.614 3.346
H -1.976 -1.672 1.432
H -1.097 1.314 -4.130
H -1.489 0.108 -2.869
C 0.500 0.981 -1.355
H -1.076 -3.166 1.092
C -0.122 0.485 0.845

## C=CO[C@@H](C=C)/C=C/CC, C9H14O

Rotational constants (GHz): 1.468, 0.904, 0.591

24
C9H14O
H 0.337 -2.719 2.417
H 0.292 3.731 -2.112
C -1.831 -1.546 -1.415
H -0.793 -3.373 -1.616
H -0.251 2.085 -2.451
H 1.572 -0.271 -0.231
C 0.611 -1.722 2.091
H -1.164 3.105 -1.343
C -0.159 2.843 -1.674
C 1.471 -0.993 2.797
C -0.914 -2.450 -1.066
O -0.032 -2.414 -0.038
H 1.678 2.056 -0.849
H 1.757 0.002 2.486
C 0.676 2.318 -0.508
C 0.040 1.123 0.128
H -1.965 -0.603 -0.913
C 0.586 -0.090 0.185
H 1.903 -1.378 3.709
C -0.069 -1.272 0.828
H 0.787 3.110 0.237
H -2.462 -1.770 -2.260
H -0.954 1.269 0.547
H -1.117 -1.041 1.051